Computed bond dissociation enthalpies (isolated molecules, 298.15 K, ±0.5 kcal/mol)

**c1ccc(-c2cccnc2-c2ccccc2)cc1**

| bond | radicals formed | bond dissociation enthalpy (kcal/mol) |
| --- | --- | --- |
| C-C | [c]1ccccc1 + [c]1cccnc1-c1ccccc1 | 114.8 |
| C-H | [c]1cnc(-c2ccccc2)c(-c2ccccc2)c1 + [H] | 113.3 |
| C-H | [c]1ccc(-c2cccnc2-c2ccccc2)cc1 + [H] | 112.9 |
| C-H | [c]1ccccc1-c1cccnc1-c1ccccc1 + [H] | 112.8 |
| C-H | [c]1ccc(-c2ncccc2-c2ccccc2)cc1 + [H] | 112.7 |
| C-H | [c]1cccc(-c2cccnc2-c2ccccc2)c1 + [H] | 112.6 |
| C-H | [c]1cccc(-c2ncccc2-c2ccccc2)c1 + [H] | 112.5 |
| C-H | [c]1ccnc(-c2ccccc2)c1-c1ccccc1 + [H] | 112.2 |
| C-H | [c]1ccccc1-c1ncccc1-c1ccccc1 + [H] | 111.7 |
| C-C | [c]1ncccc1-c1ccccc1 + [c]1ccccc1 | 111.4 |
| C-H | [c]1ccc(-c2ccccc2)c(-c2ccccc2)n1 + [H] | 107.1 |

**CS(=O)(=O)CC(CN)S(C)(=O)=O**

| bond | radicals formed | bond dissociation enthalpy (kcal/mol) |
| --- | --- | --- |
| C-H | [CH2]S(=O)(=O)CC(CN)S(C)(=O)=O + [H] | 104.1 |
| C-H | [CH2]S(=O)(=O)C(CN)CS(C)(=O)=O + [H] | 103.9 |
| N-H | CS(=O)(=O)CC(C[NH])S(C)(=O)=O + [H] | 100.0 |
| C-H | CS(=O)(=O)[CH]C(CN)S(C)(=O)=O + [H] | 99.1 |
| C-H | CS(=O)(=O)C[C](CN)S(C)(=O)=O + [H] | 95.3 |
| C-C | [CH2]S(C)(=O)=O + CS(=O)(=O)[CH]CN | 94.4 |
| C-H | CS(=O)(=O)CC([CH]N)S(C)(=O)=O + [H] | 90.6 |
| C-N | [CH2]C(CS(C)(=O)=O)S(C)(=O)=O + [NH2] | 86.7 |
| C-C | CS(=O)(=O)[CH]CS(C)(=O)=O + [CH2]N | 82.4 |
| C-S | [CH3] + CS(=O)(=O)C(CN)C[S](=O)=O | 73.4 |
| C-S | CS(=O)(=O)CC(CN)[S](=O)=O + [CH3] | 72.4 |
| C-S | C[S](=O)=O + [CH2]C(CN)S(C)(=O)=O | 71.1 |
| C-S | CS(=O)(=O)C[CH]CN + C[S](=O)=O | 68.9 |

**c1cc2c(cn1)SCN2CSc1ncnc2ccncc12**

| bond | radicals formed | bond dissociation enthalpy (kcal/mol) |
| --- | --- | --- |
| C-H | [c]1cncc2c(SCN3CSc4cnccc43)ncnc12 + [H] | 117.6 |
| C-H | [c]1cncc2c1N(CSc1ncnc3ccncc13)CS2 + [H] | 116.1 |
| C-H | [c]1cc2ncnc(SCN3CSc4cnccc43)c2cn1 + [H] | 110.8 |
| C-H | [c]1nc(SCN2CSc3cnccc32)c2cnccc2n1 + [H] | 110.4 |
| C-H | [c]1nccc2c1SCN2CSc1ncnc2ccncc12 + [H] | 110.1 |
| C-H | [c]1cc2c(cn1)SCN2CSc1ncnc2ccncc12 + [H] | 109.5 |
| C-H | [c]1nccc2ncnc(SCN3CSc4cnccc43)c12 + [H] | 105.8 |
| C-H | [CH](Sc1ncnc2ccncc12)N1CSc2cnccc21 + [H] | 94.3 |
| C-H | [CH]1Sc2cnccc2N1CSc1ncnc2ccncc12 + [H] | 87.4 |
| C-S | [S]CN1CSc2cnccc21 + [c]1ncnc2ccncc12 | 86.5 |
| C-S | [CH2]N1CSc2cnccc21 + [S]c1ncnc2ccncc12 | 71.1 |
| C-N | c1cc2c(cn1)SC[N]2 + [CH2]Sc1ncnc2ccncc12 | 61.6 |

**COCC(C=O)C=CC(=O)O**

| bond | radicals formed | bond dissociation enthalpy (kcal/mol) |
| --- | --- | --- |
| C-H | COCC(C=O)C=[C]C(=O)O + [H] | 112.2 |
| O-H | COCC(C=O)C=CC([O])=O + [H] | 110.0 |
| C-O | COCC(C=O)C=C[C]=O + [OH] | 109.7 |
| C-H | COCC([C]=CC(=O)O)C=O + [H] | 109.3 |
| C-C | [CH]=CC(C=O)COC + O=[C]O | 105.5 |
| C-H | [CH2]OCC(C=O)C=CC(=O)O + [H] | 97.0 |
| C-H | CO[CH]C(C=O)C=CC(=O)O + [H] | 95.2 |
| C-C | COC[CH]C=O + [CH]=CC(=O)O | 93.1 |
| C-H | COCC([C]=O)C=CC(=O)O + [H] | 90.0 |
| C-O | C[O] + [CH2]C(C=O)C=CC(=O)O | 86.6 |
| C-O | [CH3] + [O]CC(C=O)C=CC(=O)O | 84.8 |
| C-H | COC[C](C=O)C=CC(=O)O + [H] | 77.9 |
| C-C | COC[CH]C=CC(=O)O + [CH]=O | 67.5 |
| C-C | [CH2]OC + O=C[CH]C=CC(=O)O | 66.7 |

**c1ccc(-c2ccncc2)cc1**

| bond | radicals formed | bond dissociation enthalpy (kcal/mol) |
| --- | --- | --- |
| C-C | [c]1ccccc1 + [c]1ccncc1 | 117.5 |
| C-H | [c]1ccc(-c2ccncc2)cc1 + [H] | 113.0 |
| C-H | [c]1cnccc1-c1ccccc1 + [H] | 113.0 |
| C-H | [c]1cccc(-c2ccncc2)c1 + [H] | 112.8 |
| C-H | [c]1ccccc1-c1ccncc1 + [H] | 112.6 |
| C-H | [c]1cc(-c2ccccc2)ccn1 + [H] | 107.4 |

**C#Cc1cccc(N(C)c2ccccc2)c1**

| bond | radicals formed | bond dissociation enthalpy (kcal/mol) |
| --- | --- | --- |
| C-C | [C]#C + CN(c1c[c]ccc1)c1ccccc1 | 139.6 |
| C-H | [C]#Cc1cccc(N(C)c2ccccc2)c1 + [H] | 129.7 |
| C-H | C#Cc1[c]ccc(N(C)c2ccccc2)c1 + [H] | 114.8 |
| C-H | C#Cc1[c]c(N(C)c2ccccc2)ccc1 + [H] | 113.5 |
| C-H | C#Cc1cccc(N(C)c2cc[c]cc2)c1 + [H] | 113.2 |
| C-H | C#Cc1c[c]cc(N(C)c2ccccc2)c1 + [H] | 112.5 |
| C-H | C#Cc1cc[c]c(N(C)c2ccccc2)c1 + [H] | 112.5 |
| C-H | C#Cc1cccc(N(C)c2[c]cccc2)c1 + [H] | 112.5 |
| C-H | C#Cc1cccc(N(C)c2c[c]ccc2)c1 + [H] | 112.3 |
| C-H | C#Cc1cccc(N([CH2])c2ccccc2)c1 + [H] | 89.9 |
| C-N | C#Cc1cccc([N]C)c1 + [c]1ccccc1 | 86.3 |
| C-N | C#Cc1c[c]ccc1 + C[N]c1ccccc1 | 86.2 |
| C-N | C#Cc1cccc([N]c2ccccc2)c1 + [CH3] | 66.6 |

**CSc1ccncc1[N+](=O)[O-]**

| bond | radicals formed | bond dissociation enthalpy (kcal/mol) |
| --- | --- | --- |
| C-H | CSc1[c]cncc1[N+](=O)[O-] + [H] | 114.3 |
| C-H | CSc1ccn[c]c1[N+](=O)[O-] + [H] | 109.0 |
| C-H | CSc1c[c]ncc1[N+](=O)[O-] + [H] | 108.3 |
| C-H | [CH2]Sc1ccncc1[N+](=O)[O-] + [H] | 96.5 |
| C-S | C[S] + O=[N+]([O-])c1[c]ccnc1 | 83.6 |
| C-S | [CH3] + O=[N+]([O-])c1cnccc1[S] | 66.9 |
| C-N | CSc1[c]cncc1 + O=[N+][O-] | 65.0 |